## Geometry (calculated, gas phase, Å, at the energy minimum)

### COC(=O)C(=C=O)Cc1ccc(Cl)cc1, C11H9ClO3

24
COC(=O)C(=C=O)Cc1ccc(Cl)cc1
C 2.10 0.52 -1.05
H -2.75 -1.89 2.25
H -0.22 1.92 0.97
C -3.27 -2.13 1.33
C -0.84 -1.70 -1.86
H 2.19 0.03 -2.01
H -1.12 1.48 -1.29
C 0.75 1.59 0.62
C 3.23 0.72 -0.28
H -0.12 0.72 -2.51
H 4.20 0.39 -0.62
C 0.85 0.95 -0.62
C 1.87 1.80 1.40
H -3.56 -3.18 1.32
C -1.93 -0.72 0.04
H -4.14 -1.49 1.22
C -1.05 -0.62 -1.13
C -0.38 0.70 -1.46
C 3.11 1.37 0.95
O -2.21 0.21 0.75
Cl 4.52 1.62 1.92
O -2.39 -1.98 0.21
H 1.80 2.30 2.36
O -0.64 -2.62 -2.53

Rotational constants (GHz): 0.986, 0.253, 0.226

### N#CC[C@@H](O)[C@H](O)CCF, C6H10FNO2

20
N#CC[C@@H](O)[C@H](O)CCF
H -2.63 0.54 -1.21
C 2.11 -1.10 -0.16
C 0.85 -0.74 0.64
C -1.41 0.36 0.56
H 1.43 0.81 1.60
H 2.61 -0.19 -0.49
C -0.09 0.14 -0.16
H 0.00 2.04 -0.62
C 1.78 -1.91 -1.34
H -3.37 1.24 0.25
H 0.34 -1.66 0.92
F -1.95 2.35 -0.65
H 2.79 -1.66 0.47
O 0.63 1.36 -0.34
C -2.43 1.08 -0.28
N 1.46 -2.54 -2.25
H -0.28 -0.33 -1.13
O 1.23 -0.11 1.84
H -1.23 0.92 1.49
H -1.83 -0.61 0.84

Rotational constants (GHz): 1.985, 0.751, 0.643

### N#CCCNC(=O)[C@@H](N)CN, C6H12N4O

23
N#CCCNC(=O)[C@@H](N)CN
H -2.26 -0.42 -1.54
O -1.21 1.44 -0.61
H 2.99 1.53 0.17
H 1.36 -0.38 1.88
N 2.10 1.05 0.26
C 0.28 -1.16 -2.32
H 1.78 0.84 -0.68
H 0.46 0.05 3.18
H 1.63 2.30 1.85
C -0.85 -2.01 -1.93
H -0.45 -2.89 -1.43
C -0.03 1.01 1.44
H -0.78 -1.28 0.89
N -1.15 -0.71 0.14
H -2.61 -1.94 -0.70
H -1.37 -2.35 -2.83
C -0.85 0.61 0.22
H 0.74 2.71 0.38
H -0.69 1.61 2.06
C -1.82 -1.26 -1.01
C 1.14 1.89 0.97
N 1.18 -0.49 -2.59
N 0.42 -0.16 2.20

Rotational constants (GHz): 1.531, 0.841, 0.703

### CS[C@H]1CC[C@@H](C(C)(C)C)CC1, C11H22S

34
CS[C@H]1CC[C@@H](C(C)(C)C)CC1
H 3.30 1.24 -0.48
H -3.93 -1.98 0.89
H -0.75 -2.50 0.92
C -0.00 2.19 -0.24
H 2.14 1.29 -2.77
H 0.67 -1.32 2.55
C -0.96 -1.45 1.15
H 0.39 1.44 -2.88
H -0.17 1.96 0.81
C -0.35 -0.72 -1.20
C 2.45 1.83 -0.15
H -0.20 -1.75 -1.53
H -3.07 -3.43 1.48
C 1.16 1.38 -0.83
H 2.32 -0.41 0.97
C -3.47 -2.45 1.76
C 1.27 1.76 -2.32
H 0.22 3.25 -0.33
C 0.32 -0.79 1.67
H -4.23 -2.59 2.52
C 1.01 -0.16 -0.74
H 1.36 2.84 -2.43
H -2.32 -1.24 -0.51
C -1.44 -0.74 -0.11
H -0.72 -0.17 -2.06
H -0.93 2.01 -0.79
H 0.10 0.23 1.97
H -1.74 0.27 0.16
H 2.38 1.75 0.94
S -2.19 -1.42 2.48
H 2.65 2.88 -0.39
H 1.61 -1.88 0.37
H 1.75 -0.53 -1.47
C 1.40 -0.83 0.59

Rotational constants (GHz): 1.704, 0.415, 0.397

### CS[C@H]1CC[C@H](C(C)(C)C)CC1, C11H22S

34
CS[C@H]1CC[C@H](C(C)(C)C)CC1
C 1.67 0.31 1.39
C -1.18 1.37 -1.10
C -1.79 0.00 -1.38
H -0.54 1.65 -1.94
H 1.57 2.45 1.81
H -1.12 -2.04 -1.61
H 0.48 -1.03 2.64
H 3.52 -0.61 2.02
H 1.39 0.55 -0.71
C -3.67 -1.44 -2.81
H 0.11 0.69 2.87
H 3.05 1.67 2.35
H -4.37 -1.45 -3.64
C -0.36 1.35 0.19
H -2.49 -0.25 -0.57
H 1.60 0.01 3.53
C 0.75 0.30 0.15
C 2.80 -0.70 1.21
H 2.44 -1.73 1.21
H -0.05 -0.83 -2.29
H 3.33 -0.53 0.27
H -1.03 1.14 1.03
H 0.05 2.34 0.36
C 2.31 1.69 1.55
C -0.70 -1.05 -1.44
C 0.91 -0.03 2.68
H -4.23 -1.50 -1.87
H 0.90 -1.83 -0.23
H -1.97 2.12 -1.04
H 2.81 2.00 0.63
H -3.01 -2.30 -2.90
C 0.13 -1.07 -0.15
S -2.77 0.11 -2.90
H -0.52 -1.36 0.68

Rotational constants (GHz): 1.985, 0.360, 0.337

### O=C(O)[C@H]1C=C[C@@H]([SiH3])C=C1, C7H10O2Si

20
O=C(O)[C@H]1C=C[C@@H]([SiH3])C=C1
Si -0.62 -2.14 1.27
H -1.34 -1.61 -1.75
O 2.46 2.13 0.01
H -2.53 -0.95 0.33
H -1.12 -2.12 2.66
C -0.29 1.45 0.45
C -1.15 0.56 0.94
H -0.93 -3.44 0.66
H 0.84 -1.91 1.26
H -0.09 2.37 0.98
H 3.39 1.92 0.16
C -0.11 0.08 -1.64
C 0.45 1.23 -0.85
O 2.57 0.06 -0.84
H 0.38 2.15 -1.44
H -1.64 0.77 1.88
C 1.93 1.03 -0.58
H 0.23 -0.03 -2.66
C -0.98 -0.80 -1.13
C -1.45 -0.75 0.29

Rotational constants (GHz): 1.905, 0.773, 0.746